Reaction thermochemistry (computed, gas phase, 298.15 K, from a machine-learned potential, ±0.9 kcal/mol)

reaction: type, heat of reaction (kcal/mol), Gibbs energy of reaction (kcal/mol)
CN(C)CC(=O)c1ccc(C(F)(F)F)cc1 + C#N = CN(C)CC(O)(C#N)c1ccc(C(F)(F)F)cc1: addition of hydrogen cyanide to the carbonyl group, -11.8, 0.0